Relaxed molecules, calculated positions (bohr). Atoms in the order of the SMILES, hydrogens last

ClCSSC[C@@H]1CO1

Bonds of each atom but hydrogen, with their lengths:
Cl1: C2 3.378
C2: Cl1 3.378, S3 3.387, H9 2.055, H10 2.049
S3: C2 3.387, S4 3.840
S4: S3 3.840, C5 3.436
C5: S4 3.436, C6 2.829, H11 2.054, H12 2.063
C6: C5 2.829, C7 2.758, O8 2.698, H13 2.049
C7: C6 2.758, O8 2.707, H14 2.045, H15 2.047
O8: C6 2.698, C7 2.707

Angles: Cl1–C2–S3 114°, C2–S3–S4 103°, S3–S4–C5 104°, S4–C5–C6 112°, C5–C6–C7 121°, C5–C6–O8 115°, C7–C6–O8 59°, C6–C7–O8 59°, C6–O8–C7 61°

15
ClCSSC[C@@H]1CO1
Cl 2.942 -3.846 -1.932
C 2.590 -4.282 1.399
S 0.094 -2.465 2.791
S 1.660 1.030 3.070
C 0.894 2.530 0.075
C -1.895 2.803 -0.314
C -3.278 1.001 -1.878
O -2.643 3.457 -2.822
H 2.136 -6.261 1.714
H 4.381 -3.797 2.268
H 1.755 1.496 -1.477
H 1.791 4.382 0.222
H -2.908 3.800 1.162
H -5.272 0.697 -1.542
H -2.251 -0.547 -2.737

CS[C@@H]1C(=O)N[C@@H]1C

Bonds of each atom but hydrogen, with their lengths:
C1: S2 3.410, H9 2.053, H10 2.057, H11 2.053
S2: C1 3.410, C3 3.392
C3: S2 3.392, C4 2.911, C7 2.946, H12 2.059
C4: C3 2.911, O5 2.273, N6 2.579
O5: C4 2.273
N6: C4 2.579, C7 2.775, H13 1.901
C7: C3 2.946, N6 2.775, C8 2.857, H14 2.060
C8: C7 2.857, H15 2.059, H16 2.057, H17 2.059

Double bond: C4=O5

Angles: C1–S2–C3 97°, S2–C3–C4 116°, S2–C3–C7 116°, C4–C3–C7 86°, C3–C4–O5 136°, C3–C4–N6 91°, O5–C4–N6 133°, C4–N6–C7 96°, C3–C7–N6 87°, C3–C7–C8 119°, N6–C7–C8 115°

17
CS[C@@H]1C(=O)N[C@@H]1C
C 1.388 1.703 4.806
S -0.641 2.159 2.104
C -0.216 -0.905 0.712
C 2.380 -1.379 -0.517
O 4.533 -1.437 0.208
N 1.283 -1.723 -2.826
C -1.325 -1.274 -1.992
C -2.633 0.935 -3.246
H 1.426 3.486 5.824
H 0.634 0.237 6.036
H 3.284 1.212 4.189
H -0.755 -2.381 2.043
H 2.037 -2.111 -4.527
H -2.484 -2.972 -2.116
H -2.995 0.510 -5.228
H -1.475 2.631 -3.135
H -4.440 1.308 -2.332